Reaction enthalpies from bond strengths, computed (gas phase, 298.15 K, bond dissociation enthalpies in kJ/mol, from a machine-learned potential, ±2 kJ/mol):

O=C(CC1CC1)OCBr + Br → BrBr + COC(=O)CC1CC1: ΔH 41.6 kJ/mol
  broken: Br-C in O=C(CC1CC1)OCBr 284.8, Br-H in Br 364.7
  formed: Br-Br in BrBr 192.5, C-H in COC(=O)CC1CC1 415.4